Conformers of O=C(Oc1nnc[nH]1)c1nnsn1, calculated (isolated molecules, atoms numbered as in the SMILES, hydrogens last, machine-learned potential, ±0.004 eV):

conformer: shape | energy above the lowest (eV)
1: O1-C2-O3-C4 0°; C2-O3-C4-N5 179°; O1-C2-C9-N10 1°; hydrogen bond N8-H···O1 2.07 Å | 0.000
2: O1-C2-O3-C4 1°; C2-O3-C4-N5 179°; O1-C2-C9-N10 -180°; hydrogen bond N8-H···O1 2.07 Å | 0.014
3: O1-C2-O3-C4 6°; C2-O3-C4-N5 103°; O1-C2-C9-N10 174° | 0.110